Bond dissociation enthalpies of CCC1CCCC(O)C1, computed (isolated molecules, 298.15 K, ±2 kJ/mol)

bond	radicals formed	bond dissociation enthalpy (kJ/mol)
C-C	[CH3] + [CH2]C1CCCC(O)C1	374.8
C-C	[CH2]C + OC1C[CH]CCC1	366.6
C-O	CCC1C[CH]CCC1 + [OH]	401.2
C-H	[CH2]CC1CCCC(O)C1 + [H]	422.1
C-H	C[CH]C1CCCC(O)C1 + [H]	413.1
C-H	CC[C]1CCCC(O)C1 + [H]	406.9
C-H	CCC1[CH]CCC(O)C1 + [H]	415.5
C-H	CCC1C[CH]CC(O)C1 + [H]	413.7
C-H	CCC1CC[CH]C(O)C1 + [H]	418.7
C-H	CCC1CCC[C](O)C1 + [H]	393.4
O-H	CCC1CCCC([O])C1 + [H]	442.3
C-H	CCC1[CH]C(O)CCC1 + [H]	417.8